Bonds broken and formed (computed, isolated molecules, 298.15 K, bond dissociation enthalpies in kJ/mol, ±2 kJ/mol):

CS(=O)(=O)C(N)C(=O)OCO + Cl (hydrogen chloride) → CS(=O)(=O)C(N)C(=O)OCCl + O (water): ΔH 13.2 kJ/mol
  broken: C-O in CS(=O)(=O)C(N)C(=O)OCO 422.4, Cl-H in Cl (hydrogen chloride) 431.1
  formed: C-Cl in CS(=O)(=O)C(N)C(=O)OCCl 343.9, O-H in O (water) 496.4